## Computed conformers (isolated molecules, atoms numbered as in the SMILES, hydrogens last, from a machine-learned potential, ±0.1 kcal/mol)

### COC(=O)COC(=O)NCC#N

| conformer | shape | ΔE (kcal/mol) |
| --- | --- | --- |
| 1 | C1-O2-C3-O4 -1°; O2-C3-C5-O6 -176°; C3-C5-O6-C7 73°; C5-O6-C7-O8 8°; O6-C7-N9-C10 -173° | 0.00 |
| 2 | C1-O2-C3-O4 -6°; O2-C3-C5-O6 -6°; C3-C5-O6-C7 -66°; C5-O6-C7-O8 -14°; O6-C7-N9-C10 -163° | 0.10 |
| 3 | C1-O2-C3-O4 0°; O2-C3-C5-O6 177°; C3-C5-O6-C7 -73°; C5-O6-C7-O8 -8°; O6-C7-N9-C10 -180° | 0.82 |
| 4 | C1-O2-C3-O4 3°; O2-C3-C5-O6 9°; C3-C5-O6-C7 71°; C5-O6-C7-O8 4°; O6-C7-N9-C10 -170° | 0.89 |
| 5 | C1-O2-C3-O4 1°; O2-C3-C5-O6 173°; C3-C5-O6-C7 -73°; C5-O6-C7-O8 -7°; O6-C7-N9-C10 7° | 1.33 |

### COC(=O)COC(=O)NCC(F)(F)F

| conformer | shape | ΔE (kcal/mol) |
| --- | --- | --- |
| 1 | C1-O2-C3-O4 1°; O2-C3-C5-O6 176°; C3-C5-O6-C7 -73°; C5-O6-C7-O8 -8°; O6-C7-N9-C10 179° | 0.00 |
| 2 | C1-O2-C3-O4 -1°; O2-C3-C5-O6 -177°; C3-C5-O6-C7 74°; C5-O6-C7-O8 10°; O6-C7-N9-C10 174° | 0.34 |
| 3 | C1-O2-C3-O4 4°; O2-C3-C5-O6 7°; C3-C5-O6-C7 70°; C5-O6-C7-O8 9°; O6-C7-N9-C10 170° | 0.52 |
| 4 | C1-O2-C3-O4 -3°; O2-C3-C5-O6 -7°; C3-C5-O6-C7 -74°; C5-O6-C7-O8 -5°; O6-C7-N9-C10 173° | 0.86 |

### COC(=O)COC(=O)NCC1CC1

| conformer | shape | ΔE (kcal/mol) |
| --- | --- | --- |
| 1 | C1-O2-C3-O4 -1°; O2-C3-C5-O6 -178°; C3-C5-O6-C7 72°; C5-O6-C7-O8 10°; O6-C7-N9-C10 167° | 0.00 |
| 2 | C1-O2-C3-O4 0°; O2-C3-C5-O6 -176°; C3-C5-O6-C7 75°; C5-O6-C7-O8 7°; O6-C7-N9-C10 -175° | 0.30 |
| 3 | C1-O2-C3-O4 -1°; O2-C3-C5-O6 -174°; C3-C5-O6-C7 73°; C5-O6-C7-O8 7°; O6-C7-N9-C10 -170° | 0.54 |
| 4 | C1-O2-C3-O4 -3°; O2-C3-C5-O6 -12°; C3-C5-O6-C7 -71°; C5-O6-C7-O8 -3°; O6-C7-N9-C10 172° | 0.82 |
| 5 | C1-O2-C3-O4 4°; O2-C3-C5-O6 10°; C3-C5-O6-C7 71°; C5-O6-C7-O8 4°; O6-C7-N9-C10 174° | 1.07 |